## Enthalpies of isomers, computed (gas phase, 298.15 K)

### C4H5NO5 (±0.2 kcal/mol)

isomer: relative enthalpy (kcal/mol)
O=C(O)C/C=C\O[N+](=O)[O-]: 0.0
O=C(O)C/C=C/O[N+](=O)[O-]: 0.7

### C12H16 (±0.5 kcal/mol)

CC(C)C1Cc2ccccc2C1: 0.0
CC/C=C/c1cccc(CC)c1: 14.8
C=CCc1ccc(C(C)C)cc1: 18.1
CC/C=C/CCc1ccccc1: 18.8
C=CCC[C@@H](C)c1ccccc1: 19.3
C=CCCCCc1ccccc1: 21.2
c1ccc(CCC2CCC2)cc1: 24.6
C#C[C@@H]1C=CCC[C@@H]1C1CCC1: 73.8

### C6H15O2PSi (±0.5 kcal/mol)

C[Si](C)(C)C[P@@H]CC(=O)O: 0.0
COC(=O)C[P@@H][Si](C)(C)C: 11.2
CC(=O)O[C@@H]([SiH3])CP(C)C: 37.2

### C13H12F3NO (±0.8 kcal/mol)

CC(C)c1ccc2cnccc2c1OC(F)(F)F: 0.0
C=C(/C=C\NC(C)=O)c1ccc(C(F)(F)F)cc1: 10.4
CC(=O)C/C=C/C=N/c1ccc(C(F)(F)F)cc1: 23.0
Nc1ccc(/C=C/C=C/C=C\OC(F)(F)F)cc1: 30.3
C=C[C@@H](C=O)N/C=C/c1ccc(C(F)(F)F)cc1: 35.6
CC(=O)c1c(C(F)F)cccc1N(C)CC#CF: 85.6

### C4H5NOS (±0.3 kcal/mol)

CSCC(=O)C#N: 0.0
C=C[C@@H](O)SC#N: 10.0
C#CC/C(S)=N/O: 56.5

### C10H19NO (±0.2 kcal/mol)

C1CNCC[C@@H]2OCCC[C@H]2C1: 0.0
C1CNCC[C@@H]2OCCC[C@@H]2C1: 3.7

### C9H10O3 (±0.2 kcal/mol)

C#CCCC(=O)/C=C/C(=O)OC: 0.0
C#CCCC(=O)/C=C\C(=O)OC: 3.0

### C13H11N3O2 (±0.3 kcal/mol)

C#Cc1c(C)cc(O)cc1/C=C/c1[nH]nnc1O: 0.0
C#Cc1c(C)cc(O)cc1/C=C\c1[nH]nnc1O: 1.1